# Conformers (calculated, gas phase, atoms numbered as in the SMILES, hydrogens last, machine-learned potential, ±0.4 kJ/mol)

## CS(=O)(=O)[C@H]1CC[C@]2(S(=O)(=O)C3(Br)CC3)CN[C@H]2C1

conformer	shape	ΔE (kJ/mol)
1	C1-S2-C5-C6 -68°; C7-C8-S9-O10 -169°; C8-S9-C12-Br13 -54°; S2 on C5 equatorial; S9 on C8 axial; C16 on C8 equatorial; N17 on C18 equatorial	0.00
2	C1-S2-C5-C6 -67°; C7-C8-S9-O10 59°; C8-S9-C12-Br13 -75°; S2 on C5 equatorial; S9 on C8 axial; C16 on C8 equatorial; N17 on C18 equatorial	2.61
3	C1-S2-C5-C6 -68°; C7-C8-S9-O10 20°; C8-S9-C12-Br13 51°; S2 on C5 equatorial; S9 on C8 axial; C16 on C8 equatorial; N17 on C18 equatorial; hydrogen bond N17-H···O11 2.22 Å	3.72
4	C1-S2-C5-C6 -65°; C7-C8-S9-O10 120°; C8-S9-C12-Br13 67°; S2 on C5 equatorial; S9 on C8 axial; C16 on C8 equatorial; N17 on C18 equatorial	3.74
5	C1-S2-C5-C6 -65°; C7-C8-S9-O10 -62°; C8-S9-C12-Br13 77°; S2 on C5 equatorial; S9 on C8 axial; C16 on C8 equatorial; N17 on C18 equatorial	6.10

## CS(=O)(=O)[C@H]1CC[C@]2(S(=O)(=O)C3(Br)CC3)CN[C@@H]2C1

conformer	shape	ΔE (kJ/mol)
1	C1-S2-C5-C6 179°; C7-C8-S9-O10 62°; C8-S9-C12-Br13 82°	0.00
2	C1-S2-C5-C6 -61°; C7-C8-S9-O10 62°; C8-S9-C12-Br13 -55°	2.36
3	C1-S2-C5-C6 177°; C7-C8-S9-O10 63°; C8-S9-C12-Br13 -55°	4.59
4	C1-S2-C5-C6 -59°; C7-C8-S9-O10 -90°; C8-S9-C12-Br13 64°	6.73
5	C1-S2-C5-C6 65°; C7-C8-S9-O10 62°; C8-S9-C12-Br13 -55°	7.16

## CS(=O)(=O)[C@H]1CC[C@H]2[C@H](CO)COCC[C@@H]2C[C@H]1C(=O)O

conformer	shape	ΔE (kJ/mol)
1	C1-S2-C5-C6 -174°; C8-C9-C10-O11 -62°; C9-C10-O11-H34 -43°; C17-C18-C19-O20 148°; C18-C19-O21-H45 -174°; hydrogen bond O11-H···O13 2.02 Å	0.00
2	C1-S2-C5-C6 -175°; C8-C9-C10-O11 167°; C9-C10-O11-H34 85°; C17-C18-C19-O20 -2°; C18-C19-O21-H45 177°	7.66
3	C1-S2-C5-C6 -177°; C8-C9-C10-O11 51°; C9-C10-O11-H34 -177°; C17-C18-C19-O20 -2°; C18-C19-O21-H45 177°	10.01
4	C1-S2-C5-C6 -40°; C8-C9-C10-O11 -55°; C9-C10-O11-H34 -173°; C17-C18-C19-O20 35°; C18-C19-O21-H45 -8°; hydrogen bond O21-H···O4 1.94 Å	10.13
5	C1-S2-C5-C6 60°; C8-C9-C10-O11 -51°; C9-C10-O11-H34 -63°; C17-C18-C19-O20 -10°; C18-C19-O21-H45 -4°; hydrogen bond O21-H···O4 1.73 Å	10.58

## CS(=O)(=O)[C@H]1CC[C@H]2[C@@H](CCOC[C@H]2CO)C[C@H]1C(=O)O

conformer	shape	ΔE (kJ/mol)
1	C1-S2-C5-C6 127°; C13-C14-C15-O16 69°; C14-C15-O16-H41 -48°; C17-C18-C19-O20 169°; C18-C19-O21-H45 -178°; hydrogen bond O16-H···O12 1.97 Å	0.00
2	C1-S2-C5-C6 115°; C13-C14-C15-O16 -64°; C14-C15-O16-H41 -69°; C17-C18-C19-O20 159°; C18-C19-O21-H45 -178°	9.94
3	C1-S2-C5-C6 126°; C13-C14-C15-O16 -46°; C14-C15-O16-H41 76°; C17-C18-C19-O20 170°; C18-C19-O21-H45 -178°	12.20
4	C1-S2-C5-C6 172°; C13-C14-C15-O16 56°; C14-C15-O16-H41 -36°; C17-C18-C19-O20 9°; C18-C19-O21-H45 178°; hydrogen bond O16-H···O12 1.96 Å	13.25
5	C1-S2-C5-C6 -76°; C13-C14-C15-O16 -59°; C14-C15-O16-H41 -71°; C17-C18-C19-O20 22°; C18-C19-O21-H45 -172°	15.20

## CS(=O)(=O)[C@H]1CC[C@H]2[C@@H](CO)COCC[C@@H]2C[C@H]1C(=O)O

conformer	shape	ΔE (kJ/mol)
1	C1-S2-C5-C6 -38°; C8-C9-C10-O11 -173°; C9-C10-O11-H34 -168°; C17-C18-C19-O20 108°; C18-C19-O21-H45 179°	0.00
2	C1-S2-C5-C6 -59°; C8-C9-C10-O11 -44°; C9-C10-O11-H34 -68°; C17-C18-C19-O20 147°; C18-C19-O21-H45 -176°	0.74
3	C1-S2-C5-C6 -41°; C8-C9-C10-O11 -51°; C9-C10-O11-H34 -175°; C17-C18-C19-O20 36°; C18-C19-O21-H45 -8°; hydrogen bond O21-H···O4 1.94 Å	1.46
4	C1-S2-C5-C6 179°; C8-C9-C10-O11 62°; C9-C10-O11-H34 49°; C17-C18-C19-O20 -113°; C18-C19-O21-H45 173°; hydrogen bond O11-H···O13 1.97 Å	5.17
5	C1-S2-C5-C6 -177°; C8-C9-C10-O11 -162°; C9-C10-O11-H34 -171°; C17-C18-C19-O20 54°; C18-C19-O21-H45 -178°	5.80

## CS(=O)(=O)[C@H]1CC[C@H]2[C@H](N)CC[C@]2(F)C1

conformer	shape	ΔE (kJ/mol)
1	C1-S2-C5-C6 -50°; C8-C9-N10-H26 171°; S2 on C5 axial; C9 on C8 equatorial; C12 on C13 equatorial; F14 on C13 axial	0.00
2	C1-S2-C5-C6 81°; C8-C9-N10-H26 -174°; S2 on C5 axial; C9 on C8 equatorial; C12 on C13 equatorial; F14 on C13 axial	4.87
3	C1-S2-C5-C6 -157°; C8-C9-N10-H26 -176°; S2 on C5 axial; C9 on C8 equatorial; C12 on C13 equatorial; F14 on C13 axial	6.57
4	C1-S2-C5-C6 -57°; C8-C9-N10-H26 68°	7.55
5	C1-S2-C5-C6 -57°; C8-C9-N10-H26 65°	8.30